Enthalpies of isomers (calculated, gas phase, 298.15 K)

C9H12O3 (±0.2 kcal/mol):

isomer: ΔH relative to the lowest isomer listed (kcal/mol)
- C=CCCC(=O)/C=C/C(=O)OC: 0.0
- C=CCCC(=O)/C=C\C(=O)OC: 3.2

C6H12FPS2 (±0.2 kcal/mol):

- CP(C)[C@H]1C[C@H](F)SCS1: 0.0
- CP(C)[C@H]1C[C@@H](F)SCS1: 2.6

C6H7BrO (±0.4 kcal/mol):

- C=C(Br)/C=C/C(C)=O: 0.0
- C=C(C)C(=C=O)CBr: 5.8
- C=C(C)CC(Br)=C=O: 14.7
- O=C[C@H]1C[C@@H]1/C=C\Br: 15.3
- O=C/C=C/[C@H]1C[C@@H]1Br: 16.3
- CC#C/C=C(\O)CBr: 19.5
- C=C(Br)/C=C/[C@H]1CO1: 29.9
- BrCC=C=C[C@H]1CO1: 44.7

C16H24N4O4 (±0.3 kcal/mol):

- C[C@H]1CCO[C@H]2C[C@@H](NCc3ccnnn3)[C@@H](C(=O)O)O[C@@H](C)[C@H]12: 0.0
- C[C@H]1CCO[C@H]2C[C@@H](NCc3ccnnn3)[C@H](C(=O)O)O[C@@H](C)[C@H]12: 1.1
- C[C@H]1CCO[C@H]2C[C@@H](NCc3ccnnn3)[C@H](C(=O)O)O[C@@H](C)[C@@H]12: 3.1
- C[C@H]1CCO[C@H]2C[C@H](NCc3ccnnn3)[C@@H](C(=O)O)O[C@@H](C)[C@@H]12: 3.6

C7H10O5S (±0.2 kcal/mol):

- C[S@](=O)/C=C/C(=O)OCCC(=O)O: 0.0
- C[S@](=O)/C=C\C(=O)OCCC(=O)O: 2.3

C16H22N6O (±1 kcal/mol):

- CN(c1ncccn1)c1cc[nH]c1C(=O)N[C@H]1CCCC[C@H]1N: 0.0
- Nc1cncnc1NCO[C@H]1CCCN[C@@H]1/C=C/c1cc[nH]c1: 37.5
- Nc1cncc([C@H](O/C=N/c2cn[nH]c2)C2(N)CCCCC2)c1: 37.6
- CN(C)C[C@]12C[C@H](NC(=O)c3ncccn3)[C@@]1(C)CCN2C#N: 46.6
- N#CCO[C@]1(/N=N/[C@@H]2CC[C@@H]3CCNC[C@@H]32)CCc2[nH]cnc21: 70.5
- C=C[C@H]1CC[C@@H](/N=N/c2cnc3nn[nH]c3c2)CC[C@@H]1CCO: 89.8